## Enthalpies of isomers of C6H11BO2 (computed, gas phase, 298.15 K, from a machine-learned potential, ±0.19 kcal/mol)

| isomer | enthalpy above the lowest of these (kcal/mol) |
| --- | --- |
| CC/C=C/C=C/B(O)O | 0.0 |
| CC/C=C\C=C\B(O)O | 1.4 |
| CC/C=C/C=C\B(O)O | 1.5 |
| CC/C=C\C=C/B(O)O | 3.3 |